**Isomers (calculated, gas phase, 298.15 K)**

C10H12BF4NO2S (±0.3 kcal/mol)

| isomer | ΔH relative to the lowest isomer listed (kcal/mol) |
| --- | --- |
| OB(O)[C@@H]1CCc2sncc2C[C@](F)(C(F)(F)F)C1 | 0.4 |
| OB(O)[C@@H]1CCc2sncc2C[C@@](F)(C(F)(F)F)C1 | 0.0 |

C8H12N2O4 (±0.6 kcal/mol)

| isomer | ΔH relative to the lowest isomer listed (kcal/mol) |
| --- | --- |
| COC(=O)N1CC[C@@H](C(N)=O)CC1=O | 14.2 |
| CC(=O)O[C@@H]1CCN(C(N)=O)C(=O)C1 | 0.0 |

C10H10O3 (±0.2 kcal/mol)

| isomer | ΔH relative to the lowest isomer listed (kcal/mol) |
| --- | --- |
| O=C(O)[C@@H](c1ccccc1)[C@H]1CO1 | 0.4 |
| O=C(O)[C@@H](c1ccccc1)[C@@H]1CO1 | 0.0 |